# Computed proton affinities (gas phase, 298.15 K, ±1.9 kJ/mol)

## NS(=O)(=O)CC(F)F

ion formed: atom; proton affinity (kJ/mol)
NS(=O)(=[OH+])CC(F)F: O; 768

## NS(=O)(=O)CC1CO1

NS(=O)(=O)CC1C[OH+]1: O; 829
NS(=O)(=[OH+])CC1CO1: O; 821

## NS(=O)(=O)CCC(=O)O

NS(=O)(=O)CCC(O)=[OH+]: O; 851

## NS(=O)(=O)CCCO

NS(=O)(=[OH+])CCCO: O; 860

## NS(=O)(=O)CCO

NS(=O)(=[OH+])CCO: O; 821

## NS(=O)(=O)CCc1ccccc1

NS(=O)(=[OH+])CCc1ccccc1: O; 824

## NS(=O)(=O)CO

NS(=O)(=[OH+])CO: O; 779

## NS(=O)(=O)COC(F)(F)F

NS(=O)(=[OH+])COC(F)(F)F: O; 761

## NS(=O)(=O)COc1ccccc1

NS(=O)(=[OH+])COc1ccccc1: O; 805
NS(=O)(=O)C[OH+]c1ccccc1: O; 783

## NS(=O)(=O)CS

NS(=O)(=[OH+])CS: O; 787
NS(=O)(=O)C[SH2+]: S; 761

## NS(=O)(=O)C[SiH3]

NS(=O)(=[OH+])C[SiH3]: O; 798

## NS(=O)(=O)Cc1ccc(F)cc1

NS(=O)(=[OH+])Cc1ccc(F)cc1: O; 804